Calculated positions (Å), relaxed positions (Å), forces (kJ/mol/Å, ±0.9) and work on the way back, half of force times distance (kJ/mol), a distorted molecule. Atoms in the order of the SMILES, hydrogens last

c1cc(CC2CC2)cc(-c2cccs2)c1

| atom | x (Å) | y (Å) | z (Å) | x0 (Å) | y0 (Å) | z0 (Å) | Fx (kJ/mol/Å) | Fy (kJ/mol/Å) | Fz (kJ/mol/Å) | work (kJ/mol) |
| --- | --- | --- | --- | --- | --- | --- | --- | --- | --- | --- |
| C1 | 1.358 | 0.416 | 2.458 | 1.358 | 0.416 | 2.458 | 2.2 | -3.9 | -0.6 | 0.0 |
| C2 | 1.910 | -0.428 | 1.499 | 1.910 | -0.428 | 1.499 | -3.2 | 1.8 | -1.2 | 0.0 |
| C3 | 1.382 | -0.472 | 0.210 | 1.382 | -0.472 | 0.210 | 0.1 | 0.0 | 5.4 | 0.0 |
| C4 | 1.932 | -1.426 | -0.816 | 1.932 | -1.426 | -0.816 | 1.6 | -1.8 | -0.4 | 0.0 |
| C5 | 1.148 | -2.717 | -0.862 | 1.148 | -2.717 | -0.862 | -0.4 | -1.7 | -0.5 | 0.0 |
| C6 | -0.096 | -2.794 | -1.697 | -0.096 | -2.794 | -1.697 | -1.0 | 0.2 | -1.6 | 0.0 |
| C7 | 1.145 | -3.539 | -2.118 | 1.145 | -3.539 | -2.118 | 0.8 | 5.5 | 0.2 | 0.0 |
| C8 | 0.302 | 0.352 | -0.100 | 0.302 | 0.352 | -0.100 | -6.0 | 5.2 | -6.2 | 0.0 |
| C9 | -0.266 | 1.200 | 0.852 | -0.266 | 1.200 | 0.852 | 8.9 | 21.3 | 23.8 | 0.0 |
| C10 | -1.404 | 2.059 | 0.513 | -1.404 | 2.059 | 0.513 | 63.6 | -477.4 | -266.6 | 0.0 |
| C11 | -1.862 | 3.179 | 0.896 | -1.743 | 3.277 | 1.048 | 641.3 | 614.8 | 902.0 | 136.8 |
| C12 | -2.917 | 3.831 | 0.474 | -2.917 | 3.831 | 0.474 | -388.1 | 98.5 | -241.9 | 0.0 |
| C13 | -3.457 | 3.026 | -0.487 | -3.457 | 3.026 | -0.487 | -90.2 | -23.1 | -87.6 | 0.0 |
| S14 | -2.544 | 1.594 | -0.695 | -2.544 | 1.594 | -0.695 | -61.9 | -66.5 | -94.8 | 0.0 |
| C15 | 0.272 | 1.220 | 2.143 | 0.272 | 1.220 | 2.143 | -7.2 | 4.0 | 0.7 | 0.0 |
| H16 | 1.770 | 0.437 | 3.457 | 1.770 | 0.437 | 3.457 | -0.6 | 0.8 | 0.2 | 0.0 |
| H17 | 2.753 | -1.057 | 1.752 | 2.753 | -1.057 | 1.752 | 0.7 | -0.1 | 0.0 | 0.0 |
| H18 | 1.904 | -0.964 | -1.806 | 1.904 | -0.964 | -1.806 | -0.5 | 0.5 | -0.9 | 0.0 |
| H19 | 2.979 | -1.641 | -0.592 | 2.979 | -1.641 | -0.592 | -0.9 | 0.9 | -0.4 | 0.0 |
| H20 | 1.125 | -3.266 | 0.071 | 1.125 | -3.266 | 0.071 | 0.6 | 0.6 | 0.0 | 0.0 |
| H21 | -0.370 | -1.918 | -2.267 | -0.370 | -1.918 | -2.267 | 0.6 | -0.6 | 0.2 | 0.0 |
| H22 | -0.929 | -3.367 | -1.323 | -0.929 | -3.367 | -1.323 | -0.3 | -0.3 | 0.2 | 0.0 |
| H23 | 1.147 | -4.613 | -2.030 | 1.147 | -4.613 | -2.030 | 0.0 | -2.8 | 0.8 | 0.0 |
| H24 | 1.696 | -3.150 | -2.963 | 1.696 | -3.150 | -2.963 | -0.5 | -0.6 | 0.4 | 0.0 |
| H25 | -0.093 | 0.347 | -1.108 | -0.093 | 0.347 | -1.108 | -0.7 | -0.2 | 0.7 | 0.0 |
| H26 | -1.151 | 3.766 | 1.807 | -1.151 | 3.766 | 1.807 | -188.1 | -157.1 | -238.3 | 0.0 |
| H27 | -3.336 | 4.784 | 0.756 | -3.336 | 4.784 | 0.756 | 29.4 | -10.7 | 17.1 | 0.0 |
| H28 | -4.341 | 3.196 | -1.079 | -4.341 | 3.196 | -1.079 | -2.0 | -9.0 | -8.7 | 0.0 |
| H29 | -0.174 | 1.851 | 2.899 | -0.174 | 1.851 | 2.899 | 1.6 | 1.7 | -2.4 | 0.0 |

Sum of the work: 136.8 kJ/mol. Energy above the relaxed shape: 147.0 kJ/mol